## Conformers (computed, isolated molecules, atoms numbered as in the SMILES, hydrogens last, from a machine-learned potential, ±0.4 kJ/mol)

### Cl/C=N\CBr

conformer: shape; energy above the lowest (kJ/mol)
1: C2-N3-C4-Br5 89°; 0.00
2: C2-N3-C4-Br5 179°; 3.83

### C#Cc1cncc(C(C)(C)C)c1

1: C6-C7-C8-C9 -180°; 0.00
2: C6-C7-C8-C9 0°; 0.11

### O=C(O)c1csc(C2CC2)n1

conformer: shape | energy above the lowest (kJ/mol)
1: O1-C2-O3-H12 -180°; O1-C2-C4-C5 0°; S6-C7-C8-C9 146°; hydrogen bond O3-H···N11 2.07 Å | 0.00
2: O1-C2-O3-H12 0°; O1-C2-C4-C5 1°; S6-C7-C8-C9 146° | 6.59
3: O1-C2-O3-H12 0°; O1-C2-C4-C5 -179°; S6-C7-C8-C9 145° | 8.26

### C[C@@H]1SCN[C@@H]2[C@@H](Cc3cnn[nH]3)CC[C@@H](F)[C@]12CN

1: C6-C7-C8-C9 53°; C7-C8-C9-C10 101°; C16-C18-C19-N20 90°; C18-C19-N20-H41 -72°; C1 on C2 axial; C7 on C6 axial; C16 on C18 equatorial; C19 on C18 axial; N5 on C6 equatorial; C8 on C7 equatorial; F17 on C16 axial; C19 on C18 equatorial; C2 on C18 axial; hydrogen bond N13-H···N5 2.27 Å | 0.00
2: C6-C7-C8-C9 52°; C7-C8-C9-C10 96°; C16-C18-C19-N20 -50°; C18-C19-N20-H41 -154°; C1 on C2 axial; C7 on C6 axial; C16 on C18 equatorial; C19 on C18 axial; N5 on C6 equatorial; C8 on C7 equatorial; F17 on C16 axial; C19 on C18 equatorial; C2 on C18 axial | 0.25
3: C6-C7-C8-C9 51°; C7-C8-C9-C10 97°; C16-C18-C19-N20 80°; C18-C19-N20-H41 72°; C1 on C2 axial; C7 on C6 axial; C16 on C18 equatorial; C19 on C18 axial; N5 on C6 equatorial; C8 on C7 equatorial; F17 on C16 axial; C19 on C18 equatorial; C2 on C18 axial | 13.01
4: C6-C7-C8-C9 -60°; C7-C8-C9-C10 177°; C16-C18-C19-N20 -177°; C18-C19-N20-H41 65°; hydrogen bond N13-H···N5 2.10 Å | 16.99
5: C6-C7-C8-C9 78°; C7-C8-C9-C10 106°; C16-C18-C19-N20 -172°; C18-C19-N20-H41 -173°; hydrogen bond N13-H···N20 2.05 Å | 19.86